**Vibrations (calculated, gas phase, harmonic)**

C1CC[C@@H]2N[C@@H]2[C@H]2CCC[C@H]2C1, C11H19N

Vibrational wavenumbers, cm⁻¹: 84, 122, 140, 177, 187, 231, 281, 321, 350, 375, 434, 460, 510, 568, 601, 655, 765, 780, 809, 837, 860, 869, 892, 899, 913, 942, 971, 989, 992, 1011, 1034, 1048, 1053, 1075, 1099, 1108, 1126, 1139, 1167, 1192, 1199, 1220, 1240, 1252, 1259, 1275, 1278, 1295, 1299, 1303, 1317, 1332, 1343, 1351, 1366, 1378, 1384, 1394, 1399, 1442, 1488, 1492, 1494, 1494, 1500, 1503, 1507, 1522, 3005, 3014, 3019, 3021, 3036, 3039, 3046, 3058, 3060, 3065, 3070, 3082, 3085, 3096, 3098, 3110, 3115, 3126, 3518
Zero-point energy: 754 kJ/mol
Entropy at 298.15 K (vibrations below 60 cm^-1 counted as 60): 417.7 J/(mol K)
Rotational constants (GHz): 1.414, 0.842, 0.603

C/C(=C/Oc1ccccc1)c1ccc(Cl)cc1, C15H13ClO

Vibrational wavenumbers, cm⁻¹: 11, 23, 37, 80, 88, 146, 184, 222, 237, 279, 294, 322, 327, 380, 413, 420, 447, 482, 507, 548, 577, 611, 630, 637, 648, 704, 731, 767, 782, 833, 836, 839, 852, 874, 911, 964, 981, 983, 1000, 1016, 1024, 1033, 1044, 1064, 1098, 1100, 1125, 1130, 1160, 1172, 1188, 1206, 1268, 1283, 1303, 1325, 1333, 1354, 1402, 1418, 1433, 1488, 1492, 1507, 1530, 1534, 1608, 1639, 1643, 1648, 1711, 3034, 3097, 3123, 3162, 3186, 3193, 3198, 3203, 3206, 3209, 3214, 3215, 3227
Zero-point energy: 623 kJ/mol
Entropy at 298.15 K (vibrations below 60 cm^-1 counted as 60): 513.7 J/(mol K)
Rotational constants (GHz): 0.821, 0.184, 0.158

CCOC#CN(C=O)c1ccc(NC(=O)CB(O)O)cn1, C12H14BN3O5

Vibrational wavenumbers, cm⁻¹: 13, 14, 20, 33, 35, 46, 70, 76, 90, 110, 126, 164, 188, 205, 230, 238, 257, 324, 344, 363, 367, 396, 410, 410, 422, 432, 445, 465, 491, 534, 542, 559, 594, 626, 645, 674, 736, 759, 772, 795, 810, 821, 861, 866, 873, 893, 923, 980, 989, 1002, 1030, 1034, 1034, 1047, 1122, 1127, 1142, 1149, 1162, 1185, 1206, 1258, 1296, 1303, 1320, 1332, 1339, 1373, 1392, 1398, 1419, 1425, 1448, 1452, 1467, 1494, 1506, 1520, 1530, 1566, 1633, 1658, 1716, 1763, 2381, 3034, 3047, 3065, 3105, 3116, 3125, 3133, 3145, 3150, 3222, 3258, 3634, 3656, 3854
Zero-point energy: 699 kJ/mol
Entropy at 298.15 K (vibrations below 60 cm^-1 counted as 60): 641.8 J/(mol K)
Rotational constants (GHz): 0.762, 0.093, 0.085